Electron affinities of radicals, calculated (gas phase, 298.15 K, from a machine-learned potential, ±1.8 kJ/mol)

radical,anion,electron affinity (kJ/mol)
COC(C)CC[NH],COC(C)CC[NH-],80.8